A relaxed molecule, computed positions (Å). Atoms in the order of the SMILES, hydrogens last

# C[S@@](=O)C[C@@H](Br)[S@](C)=O

Angles: C1–S2–O3 106°, C1–S2–C4 98°, O3–S2–C4 105°, S2–C4–C5 112°, C4–C5–Br6 112°, C4–C5–S7 111°, Br6–C5–S7 108°, C5–S7–C8 95°, C5–S7–O9 107°, C8–S7–O9 107°

atom x y z
C1 1.949 -0.411 -1.865
S2 1.789 -0.577 -0.084
O3 1.819 0.804 0.469
C4 0.049 -1.082 -0.027
C5 -0.873 0.053 -0.426
Br6 -1.771 -0.292 -2.111
S7 -2.166 0.332 0.853
C8 -1.098 1.268 1.954
O9 -2.407 -0.974 1.505
H10 1.217 0.301 -2.240
H11 2.956 -0.044 -2.043
H12 1.816 -1.386 -2.329
H13 -0.084 -1.969 -0.643
H14 -0.144 -1.373 1.008
H15 -0.332 0.993 -0.542
H16 -0.178 0.723 2.154
H17 -0.871 2.230 1.498
H18 -1.672 1.406 2.867